Calculated conformers (isolated molecules, atoms numbered as in the SMILES, hydrogens last, ±0.1 kcal/mol)

Nc1ccc([SiH2]OCCc2ccccc2)cc1

| conformer | shape | relative energy (kcal/mol) |
| --- | --- | --- |
| 1 | H18-N1-C2-C3 -26°; C4-C5-Si6-O7 -51°; C5-Si6-O7-C8 -51°; Si6-O7-C8-C9 146°; O7-C8-C9-C10 -64° | 0.00 |
| 2 | H18-N1-C2-C3 157°; C4-C5-Si6-O7 107°; C5-Si6-O7-C8 -27°; Si6-O7-C8-C9 -101°; O7-C8-C9-C10 66° | 1.39 |
| 3 | H18-N1-C2-C3 25°; C4-C5-Si6-O7 74°; C5-Si6-O7-C8 48°; Si6-O7-C8-C9 -103°; O7-C8-C9-C10 174° | 1.51 |
| 4 | H18-N1-C2-C3 -25°; C4-C5-Si6-O7 112°; C5-Si6-O7-C8 -56°; Si6-O7-C8-C9 164°; O7-C8-C9-C10 180° | 2.30 |

Nc1ccc([SiH2]OCO)cc1

| conformer | shape | relative energy (kcal/mol) |
| --- | --- | --- |
| 1 | H12-N1-C2-C3 26°; C4-C5-Si6-O7 -97°; C5-Si6-O7-C8 -44°; Si6-O7-C8-O9 -55°; O7-C8-O9-H20 -65° | 0.00 |
| 2 | H12-N1-C2-C3 26°; C4-C5-Si6-O7 77°; C5-Si6-O7-C8 -88°; Si6-O7-C8-O9 59°; O7-C8-O9-H20 62° | 0.19 |
| 3 | H12-N1-C2-C3 -25°; C4-C5-Si6-O7 -119°; C5-Si6-O7-C8 48°; Si6-O7-C8-O9 -90°; O7-C8-O9-H20 70° | 0.63 |
| 4 | H12-N1-C2-C3 26°; C4-C5-Si6-O7 125°; C5-Si6-O7-C8 -160°; Si6-O7-C8-O9 -55°; O7-C8-O9-H20 -66° | 1.71 |
| 5 | H12-N1-C2-C3 -25°; C4-C5-Si6-O7 64°; C5-Si6-O7-C8 57°; Si6-O7-C8-O9 -175°; O7-C8-O9-H20 -58° | 2.02 |

Nc1ccc([SiH2]OCOc2ccccc2)cc1

| conformer | shape | relative energy (kcal/mol) |
| --- | --- | --- |
| 1 | H18-N1-C2-C3 27°; C4-C5-Si6-O7 112°; C5-Si6-O7-C8 -71°; Si6-O7-C8-O9 50°; O7-C8-O9-C10 69° | 0.00 |
| 2 | H18-N1-C2-C3 26°; C4-C5-Si6-O7 -91°; C5-Si6-O7-C8 83°; Si6-O7-C8-O9 -44°; O7-C8-O9-C10 -77° | 0.51 |
| 3 | H18-N1-C2-C3 26°; C4-C5-Si6-O7 -80°; C5-Si6-O7-C8 -80°; Si6-O7-C8-O9 47°; O7-C8-O9-C10 76° | 0.54 |
| 4 | H18-N1-C2-C3 -26°; C4-C5-Si6-O7 -99°; C5-Si6-O7-C8 45°; Si6-O7-C8-O9 48°; O7-C8-O9-C10 75° | 1.23 |

Nc1ccc([SiH2]OC[N+](=O)[O-])cc1

| conformer | shape | relative energy (kcal/mol) |
| --- | --- | --- |
| 1 | H14-N1-C2-C3 159°; C4-C5-Si6-O7 87°; C5-Si6-O7-C8 22°; Si6-O7-C8-N9 69°; O7-C8-N9-O10 164° | 0.00 |
| 2 | H14-N1-C2-C3 -25°; C4-C5-Si6-O7 85°; C5-Si6-O7-C8 21°; Si6-O7-C8-N9 69°; O7-C8-N9-O10 -17° | 0.00 |
| 3 | H14-N1-C2-C3 -158°; C4-C5-Si6-O7 103°; C5-Si6-O7-C8 127°; Si6-O7-C8-N9 -74°; O7-C8-N9-O10 -166° | 1.35 |
| 4 | H14-N1-C2-C3 25°; C4-C5-Si6-O7 106°; C5-Si6-O7-C8 129°; Si6-O7-C8-N9 -76°; O7-C8-N9-O10 17° | 1.38 |
| 5 | H14-N1-C2-C3 25°; C4-C5-Si6-O7 73°; C5-Si6-O7-C8 -138°; Si6-O7-C8-N9 -65°; O7-C8-N9-O10 -163° | 1.81 |

O=C(O)CCO[SiH2]CF

| conformer | shape | relative energy (kcal/mol) |
| --- | --- | --- |
| 1 | O1-C2-O3-H10 1°; O1-C2-C4-C5 20°; C2-C4-C5-O6 67°; C4-C5-O6-Si7 -144°; C5-O6-Si7-C8 44° | 0.00 |
| 2 | O1-C2-O3-H10 -2°; O1-C2-C4-C5 34°; C2-C4-C5-O6 70°; C4-C5-O6-Si7 -122°; C5-O6-Si7-C8 82° | 0.10 |
| 3 | O1-C2-O3-H10 -1°; O1-C2-C4-C5 112°; C2-C4-C5-O6 -50°; C4-C5-O6-Si7 -83°; C5-O6-Si7-C8 69° | 0.46 |
| 4 | O1-C2-O3-H10 0°; O1-C2-C4-C5 1°; C2-C4-C5-O6 180°; C4-C5-O6-Si7 169°; C5-O6-Si7-C8 71° | 1.27 |
| 5 | O1-C2-O3-H10 0°; O1-C2-C4-C5 20°; C2-C4-C5-O6 68°; C4-C5-O6-Si7 -150°; C5-O6-Si7-C8 173° | 1.33 |

O=C(O)CCO[SiH3]

| conformer | shape | relative energy (kcal/mol) |
| --- | --- | --- |
| 1 | O1-C2-O3-H8 -1°; O1-C2-C4-C5 -25°; C2-C4-C5-O6 -70°; C4-C5-O6-Si7 150° | 0.00 |
| 2 | O1-C2-O3-H8 1°; O1-C2-C4-C5 30°; C2-C4-C5-O6 68°; C4-C5-O6-Si7 -159° | 0.04 |
| 3 | O1-C2-O3-H8 0°; O1-C2-C4-C5 0°; C2-C4-C5-O6 180°; C4-C5-O6-Si7 -180° | 0.27 |
| 4 | O1-C2-O3-H8 1°; O1-C2-C4-C5 -134°; C2-C4-C5-O6 60°; C4-C5-O6-Si7 -173° | 0.75 |
| 5 | O1-C2-O3-H8 0°; O1-C2-C4-C5 119°; C2-C4-C5-O6 -179°; C4-C5-O6-Si7 177° | 1.46 |